Electron affinities of radicals (calculated, gas phase, 298.15 K, machine-learned potential, ±0.5 kcal/mol)

radical,anion,electron affinity (kcal/mol)
O=C([CH]c1ccccc1)C=CCF,O=C(C=CCF)[CH-]c1ccccc1,56.8
[O]CC=CC(=O)CC1CCC1,O=C(C=CC[O-])CC1CCC1,55.5
O=C([CH]C1CCC1)C=CCO,O=C(C=CCO)[CH-]C1CCC1,55.8
[O]CC=CC(=O)CCl,O=C(C=CC[O-])CCl,58.4
O=C([CH]Cl)C=CCO,O=C(C=CCO)[CH-]Cl,58.9
[O]CC=CC(=O)CS,O=C(C=CC[O-])CS,60.0
O=C([CH]S)C=CCO,O=C(C=CCO)[CH-]S,50.8
O=C(C=CCO)C[S],O=C(C=CCO)C[S-],63.6
O=C([CH]C1CO1)C=CCc1ccccc1,O=C(C=CCc1ccccc1)[CH-]C1CO1,55.4
O=C([CH]Cl)C=CCc1ccccc1,O=C(C=CCc1ccccc1)[CH-]Cl,52.4
O=C([CH]F)C=CCc1ccccc1,O=C(C=CCc1ccccc1)[CH-]F,46.3
O=C([CH]S)C=CCc1ccccc1,O=C(C=CCc1ccccc1)[CH-]S,48.7
O=C(C=CCc1ccccc1)C[S],O=C(C=CCc1ccccc1)C[S-],60.5
O=C([CH]C1CC1)C=CF,O=C(C=CF)[CH-]C1CC1,44.9
[O]C=CC(=O)CB(O)O,O=C(C=C[O-])CB(O)O,75.9
O=C([CH]B(O)O)C=CO,O=C(C=CO)[CH-]B(O)O,67.2
[O]B(O)CC(=O)C=CO,O=C(C=CO)CB([O-])O,80.0
[O]C=CC(=O)CC1CCC1,O=C(C=C[O-])CC1CCC1,67.3
O=C([CH]C1CCC1)C=CO,O=C(C=CO)[CH-]C1CCC1,51.0
[O]C=CC(=O)CC1CO1,O=C(C=C[O-])CC1CO1,71.0
O=C([CH]C1CO1)C=CO,O=C(C=CO)[CH-]C1CO1,55.4